**Bonds broken and formed, calculated (isolated molecules, 298.15 K, bond dissociation enthalpies in kJ/mol, ±2 kJ/mol)**

O=Cc1ncccc1F + Cl → O=Cc1ncccc1Cl + F; broken C-F in O=Cc1ncccc1F 517, Cl-H in Cl 431; formed C-Cl in O=Cc1ncccc1Cl 393, F-H in F 570; ΔH 948 - 963 = -15 kJ/mol

O=Cc1ncccc1S + OO → O + O=C(O)c1ncccc1S; broken H-C in O=Cc1ncccc1S 395, O-O in OO 210; formed H-O in O 496, C-O in O=C(O)c1ncccc1S 476; ΔH 605 - 972 = -367 kJ/mol

O=NOc1ncccc1C1CC1 + ClCl → O=NOc1ncccc1C1(Cl)CC1 + Cl; broken C-H in O=NOc1ncccc1C1CC1 406, Cl-Cl in ClCl 242; formed C-Cl in O=NOc1ncccc1C1(Cl)CC1 336, H-Cl in Cl 431; ΔH 648 - 767 = -119 kJ/mol

O=S(=O)(O)Oc1ncccc1Cl + Cl → O=S(=O)(O)Oc1nccc(Cl)c1Cl + [H][H]; broken C-H in O=S(=O)(O)Oc1ncccc1Cl 481, Cl-H in Cl 431; formed C-Cl in O=S(=O)(O)Oc1nccc(Cl)c1Cl 403, H-H in [H][H] 435; ΔH 912 - 838 = 74 kJ/mol

O=[N+]([O-])Nc1ncccc1Cl + CCl → Cc1cccnc1N[N+](=O)[O-] + ClCl; broken C-Cl in O=[N+]([O-])Nc1ncccc1Cl 394, C-Cl in CCl 350; formed C-C in Cc1cccnc1N[N+](=O)[O-] 439, Cl-Cl in ClCl 242; ΔH 744 - 681 = 63 kJ/mol